Computed bond dissociation enthalpies (isolated molecules, 298.15 K, ±0.02 eV):

FCCC(F)F:

bond: radicals formed | bond dissociation enthalpy (eV)
- C-F: fluorine atom, [F] + [CH2]CC(F)F | 4.885
- C-C: [CH2]F + [CH2]C(F)F | 4.079
- C-C: [CH2]CF + F[CH]F | 4.179
- C-F: F[CH]CCF + fluorine atom, [F] | 5.282
- C-H: F[CH]CC(F)F + hydrogen atom, [H] | 4.345
- C-H: FC[CH]C(F)F + hydrogen atom, [H] | 4.487
- C-H: FCC[C](F)F + hydrogen atom, [H] | 4.434

FCCC1CC1:

- C-F: fluorine atom, [F] + [CH2]CC1CC1 | 4.909
- C-C: [CH2]F + [CH2]C1CC1 | 3.870
- C-C: [CH2]CF + [CH]1CC1 | 4.311
- C-H: F[CH]CC1CC1 + hydrogen atom, [H] | 4.323
- C-H: FC[CH]C1CC1 + hydrogen atom, [H] | 4.225
- C-H: FCC[C]1CC1 + hydrogen atom, [H] | 4.622
- C-H: FCCC1[CH]C1 + hydrogen atom, [H] | 4.720

FCC[SiH3]:

- C-F: fluorine atom, [F] + [CH2]C[SiH3] | 4.816
- C-C: [CH2]F + [CH2][SiH3] | 3.877
- C-Si: [CH2]CF + [SiH3] | 3.768
- C-H: F[CH]C[SiH3] + hydrogen atom, [H] | 4.268
- C-H: FC[CH][SiH3] + hydrogen atom, [H] | 4.251
- Si-H: FCC[SiH2] + hydrogen atom, [H] | 4.012

FCCc1ccc(F)cc1:

- C-F: fluorine atom, [F] + [CH2]Cc1ccc(F)cc1 | 4.914
- C-C: [CH2]F + [CH2]c1ccc(F)cc1 | 3.465
- C-C: [CH2]CF + Fc1cc[c]cc1 | 4.520
- C-F: FCCc1cc[c]cc1 + fluorine atom, [F] | 5.487
- C-H: F[CH]Cc1ccc(F)cc1 + hydrogen atom, [H] | 4.328
- C-H: FC[CH]c1ccc(F)cc1 + hydrogen atom, [H] | 3.889
- C-H: FCCc1[c]cc(F)cc1 + hydrogen atom, [H] | 4.899
- C-H: FCCc1c[c]c(F)cc1 + hydrogen atom, [H] | 4.996

N#CCC(F)C(F)F:

- C-C: [C]#N + [CH2]C(F)C(F)F | 5.163
- C-C: [CH2]C#N + F[CH]C(F)F | 3.649
- C-F: N#CC[CH]C(F)F + fluorine atom, [F] | 4.855
- C-C: N#CC[CH]F + F[CH]F | 4.064
- C-F: N#CCC(F)[CH]F + fluorine atom, [F] | 5.160
- C-H: N#C[CH]C(F)C(F)F + hydrogen atom, [H] | 4.138
- C-H: N#CC[C](F)C(F)F + hydrogen atom, [H] | 4.394
- C-H: N#CCC(F)[C](F)F + hydrogen atom, [H] | 4.450

N#CCC(F)CC1CCC1:

- C-C: [C]#N + [CH2]C(F)CC1CCC1 | 5.269
- C-C: [CH2]C#N + F[CH]CC1CCC1 | 3.668
- C-F: N#CC[CH]CC1CCC1 + fluorine atom, [F] | 4.984
- C-C: N#CC[CH]F + [CH2]C1CCC1 | 4.038
- C-C: [CH2]C(F)CC#N + [CH]1CCC1 | 4.003
- C-H: N#C[CH]C(F)CC1CCC1 + hydrogen atom, [H] | 4.102
- C-H: N#CC[C](F)CC1CCC1 + hydrogen atom, [H] | 4.322
- C-H: N#CCC(F)[CH]C1CCC1 + hydrogen atom, [H] | 4.324
- C-H: N#CCC(F)C[C]1CCC1 + hydrogen atom, [H] | 4.292
- C-H: N#CCC(F)CC1[CH]CC1 + hydrogen atom, [H] | 4.367
- C-H: N#CCC(F)CC1C[CH]C1 + hydrogen atom, [H] | 4.371

N#Cc1ccc(C(F)CS)cc1:

- C-C: [C]#N + FC(CS)c1cc[c]cc1 | 5.782
- C-C: N#Cc1cc[c]cc1 + F[CH]CS | 4.457
- C-F: N#Cc1ccc([CH]CS)cc1 + fluorine atom, [F] | 4.350
- C-C: N#Cc1ccc([CH]F)cc1 + [CH2]S | 3.150
- C-S: [CH2]C(F)c1ccc(C#N)cc1 + sulfanyl radical, [SH] | 3.309
- C-H: N#Cc1[c]cc(C(F)CS)cc1 + hydrogen atom, [H] | 4.976
- C-H: N#Cc1c[c]c(C(F)CS)cc1 + hydrogen atom, [H] | 4.920
- C-H: N#Cc1ccc([C](F)CS)cc1 + hydrogen atom, [H] | 3.757
- C-H: N#Cc1ccc(C(F)[CH]S)cc1 + hydrogen atom, [H] | 4.086
- S-H: N#Cc1ccc(C(F)C[S])cc1 + hydrogen atom, [H] | 3.806

N#Cc1ccc(C(F)Cc2ccncc2)cc1:

- C-C: [C]#N + FC(Cc1ccncc1)c1cc[c]cc1 | 5.790
- C-C: N#Cc1cc[c]cc1 + F[CH]Cc1ccncc1 | 4.548
- C-F: N#Cc1ccc([CH]Cc2ccncc2)cc1 + fluorine atom, [F] | 4.413
- C-C: N#Cc1ccc([CH]F)cc1 + [CH2]c1ccncc1 | 2.953
- C-C: [CH2]C(F)c1ccc(C#N)cc1 + [c]1ccncc1 | 4.542
- C-H: N#Cc1[c]cc(C(F)Cc2ccncc2)cc1 + hydrogen atom, [H] | 4.968
- C-H: N#Cc1c[c]c(C(F)Cc2ccncc2)cc1 + hydrogen atom, [H] | 4.935
- C-H: N#Cc1ccc([C](F)Cc2ccncc2)cc1 + hydrogen atom, [H] | 3.792
- C-H: N#Cc1ccc(C(F)[CH]c2ccncc2)cc1 + hydrogen atom, [H] | 3.977
- C-H: N#Cc1ccc(C(F)Cc2[c]cncc2)cc1 + hydrogen atom, [H] | 4.903
- C-H: N#Cc1ccc(C(F)Cc2c[c]ncc2)cc1 + hydrogen atom, [H] | 4.661